**Bond strengths of Cc1ccc(C(N)=O)cc1 (computed, isolated molecules, 298.15 K, ±2 kJ/mol)**

bond  radicals formed              bond dissociation enthalpy (kJ/mol)
C-H   [CH2]c1ccc(C(N)=O)cc1 + [H]  373.2
C-N   Cc1ccc([C]=O)cc1 + [NH2]     408.4
C-C   Cc1cc[c]cc1 + N[C]=O         422.8
C-C   [CH3] + NC(=O)c1cc[c]cc1     433.9
N-H   Cc1ccc(C([NH])=O)cc1 + [H]   461.0
C-H   Cc1[c]cc(C(N)=O)cc1 + [H]    471.3
C-H   Cc1c[c]c(C(N)=O)cc1 + [H]    480.4